Effects of one substituent, computed (isolated molecules, 298.15 K, from a machine-learned potential, ±2 kJ/mol):

Bond dissociation enthalpy:

substituent: molecule | product | bond dissociation enthalpy (kJ/mol)
hydroxy: O=C1CC(O)CN1O | O=C1[CH]C(O)CN1O + [H] | 400.4
vinyl: C=CN1CC(O)CC1=O | C=CN1CC(O)[CH]C1=O + [H] | 401.2
phenyl: O=C1CC(O)CN1c1ccccc1 | O=C1[CH]C(O)CN1c1ccccc1 + [H] | 402.2
amino: NN1CC(O)CC1=O | NN1CC(O)[CH]C1=O + [H] | 402.9
methoxy: CON1CC(O)CC1=O | CON1CC(O)[CH]C1=O + [H] | 403.4
bromo: O=C1CC(O)CN1Br | O=C1[CH]C(O)CN1Br + [H] | 405.0
mercapto: O=C1CC(O)CN1S | O=C1[CH]C(O)CN1S + [H] | 405.4
cyano: N#CN1CC(O)CC1=O | N#CN1CC(O)[CH]C1=O + [H] | 405.4
formyl: O=CN1CC(O)CC1=O | O=CN1CC(O)[CH]C1=O + [H] | 405.5
methyl: CN1CC(O)CC1=O | CN1CC(O)[CH]C1=O + [H] | 405.8
carbamoyl: NC(=O)N1CC(O)CC1=O | NC(=O)N1CC(O)[CH]C1=O + [H] | 407.1
acetoxy: CC(=O)ON1CC(O)CC1=O | CC(=O)ON1CC(O)[CH]C1=O + [H] | 408.5

substituent: molecule | product | bond dissociation enthalpy (kJ/mol)
4-methylphenyl: Cc1ccc(C(Cl)CCP(C)C)cc1 | Cc1ccc([CH]Cl)cc1 + [CH2]CP(C)C | 318.9
silyl: CP(C)CCC([SiH3])Cl | [CH2]CP(C)C + [SiH3][CH]Cl | 345.4
dimethylphosphino: CP(C)CCC(Cl)P(C)C | [CH2]CP(C)C + CP(C)[CH]Cl | 349.2
H: CP(C)CCCCl | [CH2]CP(C)C + [CH2]Cl | 364.8
methylsulfonyl: CP(C)CCC(Cl)S(C)(=O)=O | [CH2]CP(C)C + CS(=O)(=O)[CH]Cl | 373.1
fluoro: CP(C)CCC(F)Cl | [CH2]CP(C)C + F[CH]Cl | 380.3

Deprotonation enthalpy:

substituent: molecule | product | deprotonation enthalpy (kJ/mol)
4-nitrophenyl: NCC(CO)c1ccc([N+](=O)[O-])cc1 | NCC(C[O-])c1ccc([N+](=O)[O-])cc1 | 1495.5
chloro: NCC(Cl)CO | NCC(Cl)C[O-] | 1511.3
trifluoromethyl: NCC(CO)C(F)(F)F | NCC(C[O-])C(F)(F)F | 1516.6
acetoxy: CC(=O)OC(CN)CO | CC(=O)OC(CN)C[O-] | 1532.2
methoxymethyl: COCC(CN)CO | COCC(CN)C[O-] | 1547.5
H: NCCCO | NCCC[O-] | 1559.5
methyl: CC(CN)CO | CC(CN)C[O-] | 1560.7